Reaction energies, calculated (isolated molecules, 298.15 K, machine-learned potential, ±3 kJ/mol)

| reaction | ΔH (kJ/mol) | ΔG (kJ/mol) |
| --- | --- | --- |
| COCNC(=O)CC(C)=O + chlorine, ClCl = CC(=O)CC(=O)NCOCCl + hydrogen chloride, Cl | -132 | -129 |
| COCNC(=O)CC(C)=O + methylamine, CN = CN=C(C)CC(=O)NCOC + water, O | -3 | -1 |
| COCNC(=O)CC1CC1 + methane, C = ethylcyclopropane, CCC1CC1 + COCNC=O | 42 | 31 |
| COCNC(=O)CC1CC1 + water, O = COCN + carboxymethylcyclopropane, O=C(O)CC1CC1 | 16 | 9 |